**Computed bond dissociation enthalpy by substituent (isolated molecules, 298.15 K, ±0.5 kcal/mol)**

| substituent | molecule | product | bond dissociation enthalpy (kcal/mol) |
| --- | --- | --- | --- |
| H | [SiH3]Cc1ccccc1 | [SiH2]Cc1ccccc1 + [H] | 92.2 |
| acetamido | CC(=O)N[SiH2]Cc1ccccc1 | CC(=O)N[SiH]Cc1ccccc1 + [H] | 93.1 |
| methoxy | CO[SiH2]Cc1ccccc1 | CO[SiH]Cc1ccccc1 + [H] | 93.5 |
| 2-hydroxyethyl | OCC[SiH2]Cc1ccccc1 | OCC[SiH]Cc1ccccc1 + [H] | 93.5 |
| hydroxy | O[SiH2]Cc1ccccc1 | O[SiH]Cc1ccccc1 + [H] | 93.9 |

| substituent | molecule | product | bond dissociation enthalpy (kcal/mol) |
| --- | --- | --- | --- |
| dimethylamino | CC(=O)CC(N)(O)CN(C)C | CC(=O)C[C](N)CN(C)C + [OH] | 93.6 |
| fluoro | CC(=O)CC(N)(O)CF | CC(=O)C[C](N)CF + [OH] | 94.6 |
| methoxymethyl | COCCC(N)(O)CC(C)=O | COCC[C](N)CC(C)=O + [OH] | 94.8 |
| chloromethyl | CC(=O)CC(N)(O)CCCl | CC(=O)C[C](N)CCCl + [OH] | 95.3 |
| ethynyl | C#CCC(N)(O)CC(C)=O | C#CC[C](N)CC(C)=O + [OH] | 95.7 |